Conformers (computed, isolated molecules, atoms numbered as in the SMILES, hydrogens last, machine-learned potential, ±0.4 kJ/mol)

OCC[C@H]1CCC[C@H]1CCO

conformer,shape,relative energy (kJ/mol)
1,H12-O1-C2-C3 175°; O1-C2-C3-C4 -61°; C2-C3-C4-C5 -177°; C7-C8-C9-C10 -78°; C8-C9-C10-O11 -68°,0.00
2,H12-O1-C2-C3 176°; O1-C2-C3-C4 173°; C2-C3-C4-C5 69°; C7-C8-C9-C10 -180°; C8-C9-C10-O11 60°,2.23
3,H12-O1-C2-C3 -61°; O1-C2-C3-C4 -179°; C2-C3-C4-C5 66°; C7-C8-C9-C10 -67°; C8-C9-C10-O11 -177°,4.14
4,H12-O1-C2-C3 -180°; O1-C2-C3-C4 61°; C2-C3-C4-C5 59°; C7-C8-C9-C10 -59°; C8-C9-C10-O11 -61°,4.58
5,H12-O1-C2-C3 -66°; O1-C2-C3-C4 63°; C2-C3-C4-C5 59°; C7-C8-C9-C10 -59°; C8-C9-C10-O11 -60°,4.82

OCC[C@H]1CCC[C@@H]1CCO

conformer,shape,relative energy (kJ/mol)
1,H12-O1-C2-C3 179°; O1-C2-C3-C4 61°; C2-C3-C4-C5 62°; C7-C8-C9-C10 62°; C8-C9-C10-O11 62°,0.00
2,H12-O1-C2-C3 -64°; O1-C2-C3-C4 62°; C2-C3-C4-C5 59°; C7-C8-C9-C10 60°; C8-C9-C10-O11 60°,0.57
3,H12-O1-C2-C3 -167°; O1-C2-C3-C4 -55°; C2-C3-C4-C5 -177°; C7-C8-C9-C10 -62°; C8-C9-C10-O11 -68°; hydrogen bond O11-H···O1 1.97 Å,1.25
4,H12-O1-C2-C3 -67°; O1-C2-C3-C4 62°; C2-C3-C4-C5 59°; C7-C8-C9-C10 59°; C8-C9-C10-O11 63°,2.34
5,H12-O1-C2-C3 180°; O1-C2-C3-C4 -61°; C2-C3-C4-C5 -179°; C7-C8-C9-C10 63°; C8-C9-C10-O11 176°,2.69